Tautomers (calculated, gas phase, 298.15 K, ±0.6 kcal/mol):

{"tautomer_a": "C#Cc1cccc(C(=O)NCCl)c1", "tautomer_b": "C#Cc1cccc(C(O)=NCCl)c1", "delta_h_a_to_b_kcal_per_mol": 11.7, "delta_g_a_to_b_kcal_per_mol": 12.0}